Conformers (computed, isolated molecules, atoms numbered as in the SMILES, hydrogens last, ±0.4 kJ/mol)

FC(F)(F)O/C=C/[C@H]1C[C@@H]1c1cccs1

conformer: shape | relative energy (kJ/mol)
1: F1-C2-O5-C6 -179°; C2-O5-C6-C7 -155°; C6-C7-C8-C9 148°; C9-C10-C11-C12 27° | 0.00
2: F1-C2-O5-C6 -60°; C2-O5-C6-C7 -165°; C6-C7-C8-C9 23°; C9-C10-C11-C12 24° | 2.44
3: F1-C2-O5-C6 -60°; C2-O5-C6-C7 -176°; C6-C7-C8-C9 26°; C9-C10-C11-C12 -99° | 3.45
4: F1-C2-O5-C6 -180°; C2-O5-C6-C7 177°; C6-C7-C8-C9 -99°; C9-C10-C11-C12 37° | 3.48
5: F1-C2-O5-C6 -61°; C2-O5-C6-C7 -178°; C6-C7-C8-C9 -101°; C9-C10-C11-C12 -116° | 4.04

FC(F)(F)O/C=C\[C@H]1C[C@H]1c1cccs1

1: F1-C2-O5-C6 -60°; C2-O5-C6-C7 165°; C6-C7-C8-C9 140°; C9-C10-C11-C12 -28° | 0.00
2: F1-C2-O5-C6 -60°; C2-O5-C6-C7 167°; C6-C7-C8-C9 144°; C9-C10-C11-C12 -24° | 0.01
3: F1-C2-O5-C6 180°; C2-O5-C6-C7 180°; C6-C7-C8-C9 140°; C9-C10-C11-C12 -23° | 0.02
4: F1-C2-O5-C6 -179°; C2-O5-C6-C7 -160°; C6-C7-C8-C9 146°; C9-C10-C11-C12 -28° | 0.15
5: F1-C2-O5-C6 179°; C2-O5-C6-C7 155°; C6-C7-C8-C9 146°; C9-C10-C11-C12 139° | 2.09

CCOc1c(C(C)(C)C)ccc(S)c1Cl

1: C1-C2-O3-C4 180°; C2-O3-C4-C5 108°; C4-C5-C6-C7 -61°; C11-C12-S13-H32 -178° | 0.00
2: C1-C2-O3-C4 -28°; C2-O3-C4-C5 122°; C4-C5-C6-C7 -61°; C11-C12-S13-H32 -1° | 6.88
3: C1-C2-O3-C4 175°; C2-O3-C4-C5 98°; C4-C5-C6-C7 128°; C11-C12-S13-H32 -175° | 8.74
4: C1-C2-O3-C4 -173°; C2-O3-C4-C5 -97°; C4-C5-C6-C7 -14°; C11-C12-S13-H32 179° | 8.84

C/N=C(/CC(=O)O)Cc1ccc([N+](=O)[O-])cc1

1: N2-C3-C4-C5 13°; C3-C4-C5-O6 169°; C4-C5-O7-H23 4°; N2-C3-C8-C9 -103°; C3-C8-C9-C10 -143°; hydrogen bond O7-H···N2 1.71 Å | 0.00
2: N2-C3-C4-C5 -118°; C3-C4-C5-O6 0°; C4-C5-O7-H23 -179°; N2-C3-C8-C9 -149°; C3-C8-C9-C10 72° | 0.23
3: N2-C3-C4-C5 -22°; C3-C4-C5-O6 -161°; C4-C5-O7-H23 -7°; N2-C3-C8-C9 -122°; C3-C8-C9-C10 -115°; hydrogen bond O7-H···N2 1.72 Å | 1.23
4: N2-C3-C4-C5 115°; C3-C4-C5-O6 7°; C4-C5-O7-H23 180°; N2-C3-C8-C9 122°; C3-C8-C9-C10 -58° | 2.21
5: N2-C3-C4-C5 119°; C3-C4-C5-O6 -2°; C4-C5-O7-H23 179°; N2-C3-C8-C9 -52°; C3-C8-C9-C10 140° | 3.77